## Deprotonation enthalpies, computed (isolated molecules, 298.15 K, ±0.5 kcal/mol)

### COC(=O)C(=O)C1CC1

ion formed,atom,deprotonation enthalpy (kcal/mol)
COC(=O)C(=O)[C-]1CC1,C,369.4

### COC(=O)C(=O)C1CO1

ion formed,atom,deprotonation enthalpy (kcal/mol)
COC(=O)C(=O)[C-]1CO1,C,363.6

### COC(=O)C(=O)CCO

ion formed,atom,deprotonation enthalpy (kcal/mol)
COC(=O)C(=O)[CH-]CO,C,345.8
COC(=O)C(=O)CC[O-],O,361.6

### COCC(=O)C=O

ion formed,atom,deprotonation enthalpy (kcal/mol)
CO[CH-]C(=O)C=O,C,347.3

### CS(=O)(=O)C(=O)C=O

ion formed,atom,deprotonation enthalpy (kcal/mol)
[CH2-]S(=O)(=O)C(=O)C=O,C,347.4

### CS(=O)C(=O)C(=O)Cl

ion formed,atom,deprotonation enthalpy (kcal/mol)
[CH2-]S(=O)C(=O)C(=O)Cl,C,350.8

### CSC(=O)C(=O)B(O)O

ion formed,atom,deprotonation enthalpy (kcal/mol)
CSC(=O)C(=O)B([O-])O,O,345.5